Calculated reaction energies (isolated molecules, 298.15 K, machine-learned potential, ±4 kJ/mol)

reaction: ΔH (kJ/mol); ΔG (kJ/mol)
- CC(=O)c1nc2ccc(S(C)(=O)=O)c(Cl)c2[nH]1 + Cl → CC(=O)c1nc2ccc(S(C)(=O)=O)cc2[nH]1 + ClCl: 106; 102
- CN=C(C)c1nc2ccc(S(C)(=O)=O)cc2[nH]1 + O → CC(=O)c1nc2ccc(S(C)(=O)=O)cc2[nH]1 + CN: 17; 12
- CC=O + Cc1nc2ccc(S(C)(=O)=O)cc2[nH]1 → CC(=O)c1nc2ccc(S(C)(=O)=O)cc2[nH]1 + C: -40; -29
- CC(=NO)c1nc2ccc(S(C)(=O)=O)cc2[nH]1 + O → CC(=O)c1nc2ccc(S(C)(=O)=O)cc2[nH]1 + NO: 52; 45